Conformers (computed, isolated molecules, atoms numbered as in the SMILES, hydrogens last, ±0.4 kJ/mol):

O/N=C(/CCc1ccccc1)C1CC1

| conformer | shape | energy above the lowest (kJ/mol) |
| --- | --- | --- |
| 1 | H15-O1-N2-C3 -180°; N2-C3-C4-C5 65°; C3-C4-C5-C6 65°; C4-C5-C6-C7 -87°; N2-C3-C12-C13 -146° | 0.0 |
| 2 | H15-O1-N2-C3 180°; N2-C3-C4-C5 91°; C3-C4-C5-C6 176°; C4-C5-C6-C7 86°; N2-C3-C12-C13 -165° | 2.0 |
| 3 | H15-O1-N2-C3 178°; N2-C3-C4-C5 102°; C3-C4-C5-C6 -62°; C4-C5-C6-C7 95°; N2-C3-C12-C13 -176° | 4.6 |
| 4 | H15-O1-N2-C3 179°; N2-C3-C4-C5 -62°; C3-C4-C5-C6 -63°; C4-C5-C6-C7 94°; N2-C3-C12-C13 75° | 8.8 |

O/N=C(/CCc1ccccc1)c1ccc(F)cc1

| conformer | shape | energy above the lowest (kJ/mol) |
| --- | --- | --- |
| 1 | H19-O1-N2-C3 -178°; N2-C3-C4-C5 121°; C3-C4-C5-C6 -57°; C4-C5-C6-C7 -67°; N2-C3-C12-C13 133° | 0.0 |
| 2 | H19-O1-N2-C3 178°; N2-C3-C4-C5 -123°; C3-C4-C5-C6 55°; C4-C5-C6-C7 -111°; N2-C3-C12-C13 47° | 0.1 |
| 3 | H19-O1-N2-C3 -176°; N2-C3-C4-C5 116°; C3-C4-C5-C6 76°; C4-C5-C6-C7 69°; N2-C3-C12-C13 137° | 0.6 |
| 4 | H19-O1-N2-C3 -178°; N2-C3-C4-C5 -61°; C3-C4-C5-C6 -64°; C4-C5-C6-C7 91°; N2-C3-C12-C13 133° | 2.2 |

O/N=C(\CCc1ccccc1)c1ccccc1

| conformer | shape | energy above the lowest (kJ/mol) |
| --- | --- | --- |
| 1 | H18-O1-N2-C3 178°; N2-C3-C4-C5 74°; C3-C4-C5-C6 65°; C4-C5-C6-C7 -88°; N2-C3-C12-C13 22° | 0.0 |
| 2 | H18-O1-N2-C3 179°; N2-C3-C4-C5 83°; C3-C4-C5-C6 -180°; C4-C5-C6-C7 79°; N2-C3-C12-C13 17° | 3.6 |
| 3 | H18-O1-N2-C3 180°; N2-C3-C4-C5 -117°; C3-C4-C5-C6 55°; C4-C5-C6-C7 -108°; N2-C3-C12-C13 28° | 5.0 |